# Calculated bond dissociation enthalpies of C=CC=C(C=C)C(=O)C1CC1 (isolated molecules, 298.15 K, ±2 kJ/mol)

bond: radicals formed, bond dissociation enthalpy (kJ/mol)
C-C: [CH]=C + [CH]=C(C=C)C(=O)C1CC1, 486
C-C: C=CC=[C]C(=O)C1CC1 + [CH]=C, 471
C-C: C=C[C]=CC=C + O=[C]C1CC1, 358
C-C: C=CC=C([C]=O)C=C + [CH]1CC1, 390
C-H: [CH]=CC=C(C=C)C(=O)C1CC1 + [H], 468
C-H: C=[C]C=C(C=C)C(=O)C1CC1 + [H], 392
C-H: C=C[C]=C(C=C)C(=O)C1CC1 + [H], 418
C-H: C=[C]C(=CC=C)C(=O)C1CC1 + [H], 387
C-H: [CH]=CC(=CC=C)C(=O)C1CC1 + [H], 469
C-H: C=CC=C(C=C)C(=O)[C]1CC1 + [H], 441
C-H: C=CC=C(C=C)C(=O)C1[CH]C1 + [H], 459